## Conformers (computed, gas phase, atoms numbered as in the SMILES, hydrogens last, ±0.4 kJ/mol)

### C=C[C@@H]1CN[C@H]2NCCC[C@@]2(C=O)C1

conformer: shape, ΔE (kJ/mol)
1: C1-C2-C3-C4 123°; C10-C11-C12-O13 23°; C2 on C3 equatorial; N7 on C6 equatorial; C10 on C11 axial; C12 on C11 equatorial; N5 on C6 axial; C12 on C11 axial; C14 on C11 equatorial, 0.00
2: C1-C2-C3-C4 2°; C10-C11-C12-O13 23°; C2 on C3 equatorial; N7 on C6 equatorial; C10 on C11 axial; C12 on C11 equatorial; N5 on C6 axial; C12 on C11 axial; C14 on C11 equatorial, 1.08
3: C1-C2-C3-C4 -1°; C10-C11-C12-O13 63°; C2 on C3 axial; N7 on C6 axial; C10 on C11 equatorial; C12 on C11 axial; N5 on C6 equatorial; C12 on C11 equatorial; C14 on C11 axial, 9.58
4: C1-C2-C3-C4 -127°; C10-C11-C12-O13 87°; C2 on C3 axial; N7 on C6 axial; C10 on C11 equatorial; C12 on C11 axial; N5 on C6 equatorial; C12 on C11 equatorial; C14 on C11 axial, 12.25
5: C1-C2-C3-C4 151°; C10-C11-C12-O13 37°; C2 on C3 axial; N7 on C6 axial; C10 on C11 equatorial; C12 on C11 axial; N5 on C6 equatorial; C12 on C11 equatorial; C14 on C11 axial, 14.37

### C=C[C@@H]1CN[C@H]2NCCC[C@]2(C=O)C1

1: C1-C2-C3-C4 -119°; C10-C11-C12-O13 -64°; C2 on C3 equatorial; N7 on C6 equatorial; C10 on C11 equatorial; C12 on C11 axial; N5 on C6 equatorial; C12 on C11 axial; C14 on C11 equatorial, 0.00
2: C1-C2-C3-C4 122°; C10-C11-C12-O13 162°; C2 on C3 equatorial; N7 on C6 equatorial; C10 on C11 equatorial; C12 on C11 axial; N5 on C6 equatorial; C12 on C11 axial; C14 on C11 equatorial; hydrogen bond N5-H···O13 2.23 Å, 1.91
3: C1-C2-C3-C4 0°; C10-C11-C12-O13 -59°; C2 on C3 equatorial; N7 on C6 equatorial; C10 on C11 equatorial; C12 on C11 axial; N5 on C6 equatorial; C12 on C11 axial; C14 on C11 equatorial, 3.06
4: C1-C2-C3-C4 124°; C10-C11-C12-O13 -63°; C2 on C3 equatorial; N7 on C6 equatorial; C10 on C11 equatorial; C12 on C11 axial; N5 on C6 equatorial; C12 on C11 axial; C14 on C11 equatorial, 5.34
5: C1-C2-C3-C4 0°; C10-C11-C12-O13 -66°; C2 on C3 equatorial; N7 on C6 equatorial; C10 on C11 equatorial; C12 on C11 axial; N5 on C6 equatorial; C12 on C11 axial; C14 on C11 equatorial, 5.85

### C=C[C@@H]1CNC[C@@H](Br)[C@@H]1CCO

1: C1-C2-C3-C4 -108°; C7-C9-C10-C11 167°; C9-C10-C11-O12 69°; C10-C11-O12-H28 51°; C2 on C3 axial; Br8 on C7 equatorial; C10 on C9 equatorial, 0.00
2: C1-C2-C3-C4 -112°; C7-C9-C10-C11 176°; C9-C10-C11-O12 -177°; C10-C11-O12-H28 57°; C2 on C3 axial; Br8 on C7 equatorial; C10 on C9 equatorial, 0.19
3: C1-C2-C3-C4 -127°; C7-C9-C10-C11 156°; C9-C10-C11-O12 67°; C10-C11-O12-H28 178°; C2 on C3 axial; Br8 on C7 equatorial; C10 on C9 equatorial, 1.00
4: C1-C2-C3-C4 107°; C7-C9-C10-C11 -177°; C9-C10-C11-O12 -54°; C10-C11-O12-H28 -63°; C2 on C3 axial; Br8 on C7 equatorial; C10 on C9 equatorial, 3.56
5: C1-C2-C3-C4 -10°; C7-C9-C10-C11 -177°; C9-C10-C11-O12 -173°; C10-C11-O12-H28 -178°; C2 on C3 axial; Br8 on C7 equatorial; C10 on C9 equatorial, 4.41

### C=C[C@@H]1CNC[C@@H](Br)[C@H]1CCO

1: C1-C2-C3-C4 93°; C7-C9-C10-C11 -51°; C9-C10-C11-O12 -54°; C10-C11-O12-H28 -67°; C2 on C3 equatorial; Br8 on C7 axial; C10 on C9 equatorial, 0.00
2: C1-C2-C3-C4 97°; C7-C9-C10-C11 -53°; C9-C10-C11-O12 -173°; C10-C11-O12-H28 -62°; C2 on C3 equatorial; Br8 on C7 axial; C10 on C9 equatorial, 5.26
3: C1-C2-C3-C4 97°; C7-C9-C10-C11 -54°; C9-C10-C11-O12 -170°; C10-C11-O12-H28 -172°; C2 on C3 equatorial; Br8 on C7 axial; C10 on C9 equatorial, 5.97
4: C1-C2-C3-C4 -114°; C7-C9-C10-C11 -85°; C9-C10-C11-O12 60°; C10-C11-O12-H28 177°; C2 on C3 equatorial; Br8 on C7 axial; C10 on C9 equatorial, 8.35
5: C1-C2-C3-C4 9°; C7-C9-C10-C11 -136°; C9-C10-C11-O12 -176°; C10-C11-O12-H28 -60°; C2 on C3 equatorial; Br8 on C7 axial; C10 on C9 equatorial, 9.61

### C=C[C@@H]1CNC[C@H](Br)[C@@H]1CCO

1: C1-C2-C3-C4 -117°; C7-C9-C10-C11 167°; C9-C10-C11-O12 -57°; C10-C11-O12-H28 -176°; C2 on C3 axial; Br8 on C7 axial; C10 on C9 equatorial, 0.00
2: C1-C2-C3-C4 5°; C7-C9-C10-C11 131°; C9-C10-C11-O12 -55°; C10-C11-O12-H28 -44°; C2 on C3 equatorial; Br8 on C7 equatorial; C10 on C9 axial, 3.16
3: C1-C2-C3-C4 -110°; C7-C9-C10-C11 159°; C9-C10-C11-O12 66°; C10-C11-O12-H28 46°; C2 on C3 axial; Br8 on C7 axial; C10 on C9 equatorial, 4.73
4: C1-C2-C3-C4 4°; C7-C9-C10-C11 122°; C9-C10-C11-O12 178°; C10-C11-O12-H28 66°; C2 on C3 equatorial; Br8 on C7 equatorial; C10 on C9 axial, 6.32
5: C1-C2-C3-C4 -117°; C7-C9-C10-C11 166°; C9-C10-C11-O12 -173°; C10-C11-O12-H28 -175°; C2 on C3 axial; Br8 on C7 axial; C10 on C9 equatorial, 6.72

### C=C[C@@H]1CNC[C@@H](C(F)(F)F)C1

1: C1-C2-C3-C4 -127°; C6-C7-C8-F9 -58°; C2 on C3 axial; C8 on C7 equatorial, 0.00
2: C1-C2-C3-C4 132°; C6-C7-C8-F9 -177°; C2 on C3 axial; C8 on C7 equatorial, 1.53
3: C1-C2-C3-C4 -11°; C6-C7-C8-F9 -178°; C2 on C3 axial; C8 on C7 equatorial, 2.22
4: C1-C2-C3-C4 -120°; C6-C7-C8-F9 -178°; C2 on C3 axial; C8 on C7 equatorial, 4.07
5: C1-C2-C3-C4 -121°; C6-C7-C8-F9 69°; C2 on C3 equatorial; C8 on C7 axial, 6.00